Conformers, computed (isolated molecules, atoms numbered as in the SMILES, hydrogens last, from a machine-learned potential, ±0.1 kcal/mol):

C=CC/N=C/Oc1ccccc1:

{"conformer": "1", "shape": "C1-C2-C3-N4 -1°; C2-C3-N4-C5 120°; N4-C5-O6-C7 3°; C5-O6-C7-C8 -99°", "relative_energy_kcal_per_mol": 0.00}
{"conformer": "2", "shape": "C1-C2-C3-N4 0°; C2-C3-N4-C5 121°; N4-C5-O6-C7 5°; C5-O6-C7-C8 74°", "relative_energy_kcal_per_mol": 0.02}
{"conformer": "3", "shape": "C1-C2-C3-N4 127°; C2-C3-N4-C5 -120°; N4-C5-O6-C7 -2°; C5-O6-C7-C8 -79°", "relative_energy_kcal_per_mol": 0.36}
{"conformer": "4", "shape": "C1-C2-C3-N4 124°; C2-C3-N4-C5 117°; N4-C5-O6-C7 1°; C5-O6-C7-C8 82°", "relative_energy_kcal_per_mol": 0.99}

C=CC/N=C\Oc1ccccc1:

{"conformer": "1", "shape": "C1-C2-C3-N4 -4°; C2-C3-N4-C5 91°; N4-C5-O6-C7 -166°; C5-O6-C7-C8 -139°", "relative_energy_kcal_per_mol": 0.00}
{"conformer": "2", "shape": "C1-C2-C3-N4 -122°; C2-C3-N4-C5 95°; N4-C5-O6-C7 -168°; C5-O6-C7-C8 44°", "relative_energy_kcal_per_mol": 0.03}
{"conformer": "3", "shape": "C1-C2-C3-N4 -2°; C2-C3-N4-C5 140°; N4-C5-O6-C7 171°; C5-O6-C7-C8 -48°", "relative_energy_kcal_per_mol": 0.06}
{"conformer": "4", "shape": "C1-C2-C3-N4 117°; C2-C3-N4-C5 78°; N4-C5-O6-C7 -168°; C5-O6-C7-C8 -137°", "relative_energy_kcal_per_mol": 0.20}
{"conformer": "5", "shape": "C1-C2-C3-N4 0°; C2-C3-N4-C5 -180°; N4-C5-O6-C7 180°; C5-O6-C7-C8 91°", "relative_energy_kcal_per_mol": 0.38}

C=CC/N=C/c1ccc(C(F)(F)F)cc1:

{"conformer": "1", "shape": "C1-C2-C3-N4 -5°; C2-C3-N4-C5 117°; N4-C5-C6-C7 0°; C8-C9-C10-F11 82°", "relative_energy_kcal_per_mol": 0.00}
{"conformer": "2", "shape": "C1-C2-C3-N4 127°; C2-C3-N4-C5 -122°; N4-C5-C6-C7 0°; C8-C9-C10-F11 98°", "relative_energy_kcal_per_mol": 0.05}
{"conformer": "3", "shape": "C1-C2-C3-N4 121°; C2-C3-N4-C5 114°; N4-C5-C6-C7 178°; C8-C9-C10-F11 138°", "relative_energy_kcal_per_mol": 0.58}
{"conformer": "4", "shape": "C1-C2-C3-N4 120°; C2-C3-N4-C5 118°; N4-C5-C6-C7 1°; C8-C9-C10-F11 19°", "relative_energy_kcal_per_mol": 0.63}
{"conformer": "5", "shape": "C1-C2-C3-N4 -1°; C2-C3-N4-C5 -177°; N4-C5-C6-C7 -1°; C8-C9-C10-F11 90°", "relative_energy_kcal_per_mol": 1.83}

C=CC/N=C\c1ccc(C(F)(F)F)cc1:

{"conformer": "1", "shape": "C1-C2-C3-N4 -8°; C2-C3-N4-C5 106°; N4-C5-C6-C7 138°; C8-C9-C10-F11 -37°", "relative_energy_kcal_per_mol": 0.00}
{"conformer": "2", "shape": "C1-C2-C3-N4 -7°; C2-C3-N4-C5 106°; N4-C5-C6-C7 138°; C8-C9-C10-F11 3°", "relative_energy_kcal_per_mol": 0.01}
{"conformer": "3", "shape": "C1-C2-C3-N4 129°; C2-C3-N4-C5 -143°; N4-C5-C6-C7 140°; C8-C9-C10-F11 -33°", "relative_energy_kcal_per_mol": 0.89}
{"conformer": "4", "shape": "C1-C2-C3-N4 -1°; C2-C3-N4-C5 145°; N4-C5-C6-C7 42°; C8-C9-C10-F11 -27°", "relative_energy_kcal_per_mol": 1.09}
{"conformer": "5", "shape": "C1-C2-C3-N4 124°; C2-C3-N4-C5 108°; N4-C5-C6-C7 136°; C8-C9-C10-F11 82°", "relative_energy_kcal_per_mol": 1.69}

C=CC/N=C/c1ccc(N)cc1:

{"conformer": "1", "shape": "C1-C2-C3-N4 -6°; C2-C3-N4-C5 117°; N4-C5-C6-C7 180°; C8-C9-N10-H21 -25°", "relative_energy_kcal_per_mol": 0.00}
{"conformer": "2", "shape": "C1-C2-C3-N4 -129°; C2-C3-N4-C5 121°; N4-C5-C6-C7 0°; C8-C9-N10-H21 157°", "relative_energy_kcal_per_mol": 0.14}
{"conformer": "3", "shape": "C1-C2-C3-N4 123°; C2-C3-N4-C5 117°; N4-C5-C6-C7 1°; C8-C9-N10-H21 -26°", "relative_energy_kcal_per_mol": 0.63}

C=CC/N=C\c1ccc(N)cc1:

{"conformer": "1", "shape": "C1-C2-C3-N4 -8°; C2-C3-N4-C5 103°; N4-C5-C6-C7 145°; C8-C9-N10-H21 157°", "relative_energy_kcal_per_mol": 0.00}
{"conformer": "2", "shape": "C1-C2-C3-N4 129°; C2-C3-N4-C5 -145°; N4-C5-C6-C7 -38°; C8-C9-N10-H21 -157°", "relative_energy_kcal_per_mol": 0.77}
{"conformer": "3", "shape": "C1-C2-C3-N4 -2°; C2-C3-N4-C5 149°; N4-C5-C6-C7 -147°; C8-C9-N10-H21 158°", "relative_energy_kcal_per_mol": 0.87}
{"conformer": "4", "shape": "C1-C2-C3-N4 127°; C2-C3-N4-C5 104°; N4-C5-C6-C7 -37°; C8-C9-N10-H21 -25°", "relative_energy_kcal_per_mol": 1.57}